A relaxed molecule: calculated positions (Å); atoms in the order of the SMILES, hydrogens last

C=CCCC[C@H](Cl)c1ccc(OC)cc1:

Positions:
C1 4.482 -0.782 0.937
C2 3.244 -0.935 1.404
C3 2.400 -2.153 1.197
C4 1.114 -1.851 0.424
C5 1.391 -1.399 -1.004
C6 0.109 -1.104 -1.767
Cl7 0.540 -0.704 -3.479
C8 -0.713 -0.002 -1.173
C9 -2.021 -0.237 -0.781
C10 -2.795 0.761 -0.182
C11 -2.240 2.018 0.024
O12 -2.893 3.063 0.594
C13 -4.238 2.848 0.972
C14 -0.923 2.270 -0.372
C15 -0.173 1.271 -0.961
H16 4.964 -1.565 0.367
H17 5.044 0.123 1.113
H18 2.788 -0.124 1.967
H19 2.980 -2.913 0.669
H20 2.131 -2.573 2.169
H21 0.546 -1.079 0.951
H22 0.487 -2.745 0.408
H23 1.945 -2.174 -1.537
H24 2.021 -0.508 -1.002
H25 -0.496 -2.006 -1.841
H26 -2.459 -1.214 -0.942
H27 -3.809 0.541 0.110
H28 -4.314 2.070 1.735
H29 -4.591 3.789 1.378
H30 -4.849 2.572 0.111
H31 -0.515 3.257 -0.210
H32 0.841 1.484 -1.276

Bonds of each atom but hydrogen, with their lengths:
C1: C2 1.332, H16 1.082, H17 1.080
C2: C1 1.332, C3 1.496, H18 1.087
C3: C2 1.496, C4 1.531, H19 1.092, H20 1.092
C4: C3 1.531, C5 1.523, H21 1.094, H22 1.092
C5: C4 1.523, C6 1.521, H23 1.092, H24 1.091
C6: C5 1.521, Cl7 1.810, C8 1.498, H25 1.089
Cl7: C6 1.810
C8: C6 1.498, C9 1.386, C15 1.399
C9: C8 1.386, C10 1.398, H26 1.083
C10: C9 1.398, C11 1.389, H27 1.078
C11: C10 1.389, O12 1.358, C14 1.398
O12: C11 1.358, C13 1.414
C13: O12 1.414, H28 1.092, H29 1.084, H30 1.091
C14: C11 1.398, C15 1.381, H31 1.080
C15: C8 1.399, C14 1.381, H32 1.083

Double bond: C1=C2
Aromatic bonds: C8:C9, C8:C15, C9:C10, C10:C11, C11:C14, C14:C15